Reaction enthalpies from bond strengths, computed (gas phase, 298.15 K, bond dissociation enthalpies in kJ/mol, from a machine-learned potential, ±2 kJ/mol)

BrC1C=COC=C1 + CCl -> C + ClC1(Br)C=COC=C1; broken H-C in BrC1C=COC=C1 332.5, C-Cl in CCl 349.7; formed H-C in C 438.0, C-Cl in ClC1(Br)C=COC=C1 255.7; ΔH 682.2 - 693.7 = -11.5 kJ/mol